**Computed tautomeric equilibria (isolated molecules, 298.15 K, ±0.5 kcal/mol)**

tautomer A: tautomer B; ΔH (A to B) (kcal/mol); ΔG (A to B) (kcal/mol)
COC(C=C(C)O)=NCC(F)F: COC(CC(C)=O)=NCC(F)F; -0.8; -1.6
C=C(O)CC(=NCC(F)F)OC: COC(CC(C)=O)=NCC(F)F; -11.4; -12.0
COC(=CC(C)=O)NCC(F)F: COC(CC(C)=O)=NCC(F)F; 1.7; 1.4
C=C(O)C=C(NCC(F)F)OC: COC(CC(C)=O)=NCC(F)F; -20.5; -20.9